Enthalpies of isomers (calculated, gas phase, 298.15 K, from a machine-learned potential, ±0.3 kcal/mol)

C4H8O2Si:

isomer              enthalpy above the lowest of these (kcal/mol)
CC(=O)CC(=O)[SiH3]  0.0
O=CC/C(O)=C/[SiH3]  5.3

C14H19FN6O:

isomer                                        enthalpy above the lowest of these (kcal/mol)
Fc1[nH]nc2ncnc(NC[C@@]34CCOCCC[C@H]3NC4)c12   1.7
Fc1[nH]nc2ncnc(NC[C@@]34CCOCCC[C@@H]3NC4)c12  0.0